Bonds broken and formed (calculated, isolated molecules, 298.15 K, bond dissociation enthalpies in kcal/mol, ±0.5 kcal/mol)

C=CC=CC(=O)c1ccncc1 + C -> C=CC=CC(C)=O + c1ccncc1
Broken: C-C in C=CC=CC(=O)c1ccncc1 95.0, C-H in C 104.7
Formed: C-C in C=CC=CC(C)=O 84.2, C-H in c1ccncc1 111.9
ΔH = 199.7 - 196.1 = 3.6 kcal/mol

C#CC(=O)C=O + S -> C#CC(=O)S + C=O
Broken: C-C in C#CC(=O)C=O 70.0, S-H in S 90.9
Formed: C-S in C#CC(=O)S 72.0, C-H in C=O 88.1
ΔH = 160.9 - 160.1 = 0.8 kcal/mol

C#CCC(=O)C(=O)C#CC + OO -> C#CCO + CC#CC(=O)C(=O)O
Broken: C-C in C#CCC(=O)C(=O)C#CC 70.3, O-O in OO 50.1
Formed: C-O in C#CCO 80.6, C-O in CC#CC(=O)C(=O)O 107.0
ΔH = 120.4 - 187.6 = -67.2 kcal/mol

C=C(C)C(=O)C(=O)C(=O)OC + N -> C=C(C)C(N)=O + COC(=O)C=O
Broken: C-C in C=C(C)C(=O)C(=O)C(=O)OC 70.5, N-H in N 107.2
Formed: C-N in C=C(C)C(N)=O 97.0, C-H in COC(=O)C=O 89.7
ΔH = 177.7 - 186.7 = -9.0 kcal/mol